## Computed geometry (isolated molecules, Å, at the energy minimum)

### O=c1ccn(-c2ccc(Cl)cc2)cc1, C11H8ClNO

22
O=c1ccn(-c2ccc(Cl)cc2)cc1 C11H8ClNO
H 1.61 -2.88 -2.17
H -2.44 3.00 0.76
Cl -4.17 1.67 2.58
H -2.90 -0.87 2.53
H 1.68 1.47 0.11
C -0.55 0.22 0.34
C -2.10 1.98 0.88
H -0.34 -2.01 -0.93
C 0.59 -1.46 -1.00
C -2.36 -0.21 1.87
H 3.71 0.76 -1.11
H -0.47 2.19 -0.50
C 1.66 -1.92 -1.68
C 1.73 0.53 -0.43
H -0.88 -1.66 1.32
C -1.24 -0.65 1.18
O 3.88 -1.54 -2.40
C 2.84 0.13 -1.09
C -0.99 1.53 0.18
C -2.78 1.11 1.71
C 2.90 -1.15 -1.78
N 0.60 -0.24 -0.37

Rotational constants (GHz): 2.876, 0.239, 0.226

### O=[N+]([O-])C[C@@H](O)[C@H](O)C(F)F, C4H7F2NO4

18
O=[N+]([O-])C[C@@H](O)[C@H](O)C(F)F C4H7F2NO4
H 0.96 -0.36 1.60
O -3.51 0.98 0.73
C 1.99 -1.26 -0.02
H -1.30 0.58 1.59
N -2.60 0.70 -0.02
H 1.61 1.34 -0.54
O -2.74 0.37 -1.20
H 2.23 -1.13 -1.07
F 1.38 -2.46 0.14
H -0.86 0.23 -1.95
F 3.14 -1.28 0.70
C -1.21 0.78 0.53
C 1.08 -0.17 0.53
C -0.27 -0.19 -0.17
H -0.69 -1.20 -0.12
O -0.01 0.18 -1.50
O 1.69 1.09 0.39
H -0.89 1.80 0.37

Rotational constants (GHz): 2.364, 0.524, 0.503

### COC(=O)[C@@H](N)C(=O)NCc1ccc(F)cc1, C11H13FN2O3

30
COC(=O)[C@@H](N)C(=O)NCc1ccc(F)cc1 C11H13FN2O3
H 3.48 0.43 -2.55
C 0.81 1.69 -0.89
O -2.21 -1.44 2.96
C 0.52 2.76 -1.72
H -3.18 -0.92 4.65
H 2.49 0.05 0.72
C -3.20 -0.63 3.60
N -1.25 -2.51 -0.30
H 0.21 1.51 -0.01
H 0.72 -1.80 -0.78
F 1.03 4.01 -3.64
H -0.68 -2.84 1.69
H -1.77 -3.37 -0.24
C -0.94 -2.01 1.03
C 0.26 -1.06 1.03
H -4.18 -0.82 3.17
C 2.65 1.08 -2.31
H -2.95 0.42 3.49
H 3.02 -0.91 -0.67
H -1.84 -1.84 -0.76
C -2.10 -1.24 1.65
N 1.06 -1.19 -0.05
O 0.45 -0.27 1.94
C 2.38 2.15 -3.15
C 1.31 2.97 -2.84
H 2.97 2.36 -4.03
H -0.30 3.43 -1.51
C 2.19 -0.32 -0.26
C 1.88 0.84 -1.18
O -2.82 -0.53 1.00

Rotational constants (GHz): 0.911, 0.210, 0.192